Geometry of NC/C=C(/O)Cc1ccc(N)cc1, C10H14N2O (calculated, isolated molecules, Å, at the energy minimum)

Rotational constants (GHz): 1.282, 0.493, 0.402

27
NC/C=C(/O)Cc1ccc(N)cc1 C10H14N2O
H 0.9834 -1.6804 -2.6197
C -2.3537 -1.2050 1.4133
H 1.6626 1.9854 0.6131
C 0.7885 -1.0452 -0.5790
H -2.7734 0.8365 2.1686
C 1.8715 1.3562 -1.4204
H 2.1861 -0.3140 -4.2071
H 2.2921 2.2998 -1.7445
N -2.7188 -1.2277 -0.0085
H -3.5366 -0.6501 -0.1586
C 0.9699 -0.0269 0.3532
H 2.6925 1.2280 -3.8656
C 0.5400 -0.2038 1.7903
H -1.2106 2.3404 2.6060
H 0.3648 -1.9911 -0.2639
C 1.1383 -0.8746 -1.9136
N 1.9832 0.5328 -3.7022
H -3.2026 -1.5980 1.9726
H -1.9732 -0.8010 -0.5468
C -1.9665 0.1406 1.9531
C -0.7083 0.5721 2.0937
C 1.5182 1.1766 -0.0909
O -0.3945 1.8454 2.4951
C 1.6858 0.3309 -2.3504
H -1.5395 -1.9146 1.5538
H 1.3209 0.1480 2.4650
H 0.3802 -1.2603 1.9935